**Bond strengths (calculated, isolated molecules, 298.15 K, some bonds left out, ±0.5 kcal/mol)**

C=CCOC(=O)c1cccc(CO)c1

{"bond": "C-H", "radicals_formed": "C=CCOC(=O)c1[c]ccc(CO)c1 + hydrogen atom, [H]", "bond_dissociation_enthalpy_kcal_per_mol": 113.9}
{"bond": "C-H", "radicals_formed": "C=CCOC(=O)c1[c]c(CO)ccc1 + hydrogen atom, [H]", "bond_dissociation_enthalpy_kcal_per_mol": 113.6}
{"bond": "C-H", "radicals_formed": "C=CCOC(=O)c1cc[c]c(CO)c1 + hydrogen atom, [H]", "bond_dissociation_enthalpy_kcal_per_mol": 113.5}
{"bond": "C-H", "radicals_formed": "C=CCOC(=O)c1c[c]cc(CO)c1 + hydrogen atom, [H]", "bond_dissociation_enthalpy_kcal_per_mol": 112.8}
{"bond": "C-H", "radicals_formed": "[CH]=CCOC(=O)c1cccc(CO)c1 + hydrogen atom, [H]", "bond_dissociation_enthalpy_kcal_per_mol": 111.3}
{"bond": "C-H", "radicals_formed": "C=[C]COC(=O)c1cccc(CO)c1 + hydrogen atom, [H]", "bond_dissociation_enthalpy_kcal_per_mol": 109.7}
{"bond": "C-C", "radicals_formed": "C=CCO[C]=O + OCc1c[c]ccc1", "bond_dissociation_enthalpy_kcal_per_mol": 107.5}
{"bond": "O-H", "radicals_formed": "C=CCOC(=O)c1cccc(C[O])c1 + hydrogen atom, [H]", "bond_dissociation_enthalpy_kcal_per_mol": 105.0}
{"bond": "C-O", "radicals_formed": "C=CC[O] + O=[C]c1cccc(CO)c1", "bond_dissociation_enthalpy_kcal_per_mol": 100.5}
{"bond": "C-C", "radicals_formed": "C=CCOC(=O)c1c[c]ccc1 + [CH2]O", "bond_dissociation_enthalpy_kcal_per_mol": 99.4}
{"bond": "C-C", "radicals_formed": "vinyl radical, [CH]=C + [CH2]OC(=O)c1cccc(CO)c1", "bond_dissociation_enthalpy_kcal_per_mol": 99.3}
{"bond": "C-H", "radicals_formed": "C=CCOC(=O)c1cccc([CH]O)c1 + hydrogen atom, [H]", "bond_dissociation_enthalpy_kcal_per_mol": 83.1}
{"bond": "C-H", "radicals_formed": "C=C[CH]OC(=O)c1cccc(CO)c1 + hydrogen atom, [H]", "bond_dissociation_enthalpy_kcal_per_mol": 83.1}
{"bond": "C-O", "radicals_formed": "[CH2]c1cccc(C(=O)OCC=C)c1 + hydroxyl radical, [OH]", "bond_dissociation_enthalpy_kcal_per_mol": 81.6}
{"bond": "C-O", "radicals_formed": "allyl radical, [CH2]C=C + [O]C(=O)c1cccc(CO)c1", "bond_dissociation_enthalpy_kcal_per_mol": 74.0}

CC(C)C(Cc1ccc(N)cc1)=NO

{"bond": "C-H", "radicals_formed": "CC(C)C(Cc1c[c]c(N)cc1)=NO + hydrogen atom, [H]", "bond_dissociation_enthalpy_kcal_per_mol": 113.1}
{"bond": "C-H", "radicals_formed": "CC(C)C(Cc1[c]cc(N)cc1)=NO + hydrogen atom, [H]", "bond_dissociation_enthalpy_kcal_per_mol": 112.3}
{"bond": "C-N", "radicals_formed": "CC(C)C(Cc1cc[c]cc1)=NO + amino radical, [NH2]", "bond_dissociation_enthalpy_kcal_per_mol": 104.1}
{"bond": "C-H", "radicals_formed": "[CH2]C(C)C(Cc1ccc(N)cc1)=NO + hydrogen atom, [H]", "bond_dissociation_enthalpy_kcal_per_mol": 101.6}
{"bond": "C-C", "radicals_formed": "isopropyl radical, C[CH]C + Nc1ccc(C[C]=NO)cc1", "bond_dissociation_enthalpy_kcal_per_mol": 95.1}
{"bond": "C-C", "radicals_formed": "[CH2]C(=NO)C(C)C + Nc1cc[c]cc1", "bond_dissociation_enthalpy_kcal_per_mol": 91.3}
{"bond": "N-H", "radicals_formed": "CC(C)C(Cc1ccc([NH])cc1)=NO + hydrogen atom, [H]", "bond_dissociation_enthalpy_kcal_per_mol": 90.1}
{"bond": "C-H", "radicals_formed": "CC(C)C([CH]c1ccc(N)cc1)=NO + hydrogen atom, [H]", "bond_dissociation_enthalpy_kcal_per_mol": 86.1}
{"bond": "O-H", "radicals_formed": "CC(C)C(Cc1ccc(N)cc1)=N[O] + hydrogen atom, [H]", "bond_dissociation_enthalpy_kcal_per_mol": 84.1}
{"bond": "C-C", "radicals_formed": "CC(C)[C]=NO + [CH2]c1ccc(N)cc1", "bond_dissociation_enthalpy_kcal_per_mol": 82.9}
{"bond": "N-O", "radicals_formed": "CC(C)C(=[N])Cc1ccc(N)cc1 + hydroxyl radical, [OH]", "bond_dissociation_enthalpy_kcal_per_mol": 60.9}

COC1CC(OC(C)=O)C(=O)O1

{"bond": "C-H", "radicals_formed": "COC1[CH]C(OC(C)=O)C(=O)O1 + hydrogen atom, [H]", "bond_dissociation_enthalpy_kcal_per_mol": 102.4}
{"bond": "C-O", "radicals_formed": "COC1CC([O])C(=O)O1 + acetyl radical, C[C]=O", "bond_dissociation_enthalpy_kcal_per_mol": 100.1}
{"bond": "C-H", "radicals_formed": "[CH2]C(=O)OC1CC(OC)OC1=O + hydrogen atom, [H]", "bond_dissociation_enthalpy_kcal_per_mol": 98.5}
{"bond": "C-H", "radicals_formed": "[CH2]OC1CC(OC(C)=O)C(=O)O1 + hydrogen atom, [H]", "bond_dissociation_enthalpy_kcal_per_mol": 98.2}
{"bond": "C-H", "radicals_formed": "CO[C]1CC(OC(C)=O)C(=O)O1 + hydrogen atom, [H]", "bond_dissociation_enthalpy_kcal_per_mol": 98.2}
{"bond": "C-C", "radicals_formed": "COC1CC(O[C]=O)C(=O)O1 + methyl radical, [CH3]", "bond_dissociation_enthalpy_kcal_per_mol": 95.7}
{"bond": "C-H", "radicals_formed": "COC1C[C](OC(C)=O)C(=O)O1 + hydrogen atom, [H]", "bond_dissociation_enthalpy_kcal_per_mol": 92.7}
{"bond": "C-O", "radicals_formed": "methoxy radical, C[O] + CC(=O)OC1C[CH]OC1=O", "bond_dissociation_enthalpy_kcal_per_mol": 92.3}
{"bond": "C-O", "radicals_formed": "methyl radical, [CH3] + CC(=O)OC1CC([O])OC1=O", "bond_dissociation_enthalpy_kcal_per_mol": 85.7}
{"bond": "C-O", "radicals_formed": "COC1C[CH]C(=O)O1 + CC([O])=O", "bond_dissociation_enthalpy_kcal_per_mol": 80.8}

O=C=CCCCl

{"bond": "C-H", "radicals_formed": "O=C=[C]CCCl + hydrogen atom, [H]", "bond_dissociation_enthalpy_kcal_per_mol": 101.5}
{"bond": "C-H", "radicals_formed": "O=C=CC[CH]Cl + hydrogen atom, [H]", "bond_dissociation_enthalpy_kcal_per_mol": 98.2}
{"bond": "C-C", "radicals_formed": "[CH]=C=O + [CH2]CCl", "bond_dissociation_enthalpy_kcal_per_mol": 91.7}
{"bond": "C-H", "radicals_formed": "O=C=C[CH]CCl + hydrogen atom, [H]", "bond_dissociation_enthalpy_kcal_per_mol": 88.0}
{"bond": "C-Cl", "radicals_formed": "[CH2]CC=C=O + chlorine atom, [Cl]", "bond_dissociation_enthalpy_kcal_per_mol": 85.2}
{"bond": "C-C", "radicals_formed": "[CH2]C=C=O + [CH2]Cl", "bond_dissociation_enthalpy_kcal_per_mol": 77.3}

C=COC(=O)CC(F)(F)F

{"bond": "C-F", "radicals_formed": "C=COC(=O)C[C](F)F + fluorine atom, [F]", "bond_dissociation_enthalpy_kcal_per_mol": 127.0}
{"bond": "C-H", "radicals_formed": "[CH]=COC(=O)CC(F)(F)F + hydrogen atom, [H]", "bond_dissociation_enthalpy_kcal_per_mol": 114.8}
{"bond": "C-H", "radicals_formed": "C=[C]OC(=O)CC(F)(F)F + hydrogen atom, [H]", "bond_dissociation_enthalpy_kcal_per_mol": 114.1}
{"bond": "C-O", "radicals_formed": "vinyl radical, [CH]=C + [O]C(=O)CC(F)(F)F", "bond_dissociation_enthalpy_kcal_per_mol": 102.2}
{"bond": "C-H", "radicals_formed": "C=COC(=O)[CH]C(F)(F)F + hydrogen atom, [H]", "bond_dissociation_enthalpy_kcal_per_mol": 99.9}
{"bond": "C-C", "radicals_formed": "[CH2]C(=O)OC=C + F[C](F)F", "bond_dissociation_enthalpy_kcal_per_mol": 92.7}
{"bond": "C-C", "radicals_formed": "C=CO[C]=O + [CH2]C(F)(F)F", "bond_dissociation_enthalpy_kcal_per_mol": 92.2}
{"bond": "C-O", "radicals_formed": "C=C[O] + O=[C]CC(F)(F)F", "bond_dissociation_enthalpy_kcal_per_mol": 75.9}

ONC1NC(Cl)CCS1

{"bond": "N-H", "radicals_formed": "ONC1[N]C(Cl)CCS1 + hydrogen atom, [H]", "bond_dissociation_enthalpy_kcal_per_mol": 99.3}
{"bond": "C-H", "radicals_formed": "ONC1NC(Cl)C[CH]S1 + hydrogen atom, [H]", "bond_dissociation_enthalpy_kcal_per_mol": 95.1}
{"bond": "C-H", "radicals_formed": "ONC1N[C](Cl)CCS1 + hydrogen atom, [H]", "bond_dissociation_enthalpy_kcal_per_mol": 95.0}
{"bond": "C-H", "radicals_formed": "ON[C]1NC(Cl)CCS1 + hydrogen atom, [H]", "bond_dissociation_enthalpy_kcal_per_mol": 91.0}
{"bond": "N-H", "radicals_formed": "O[N]C1NC(Cl)CCS1 + hydrogen atom, [H]", "bond_dissociation_enthalpy_kcal_per_mol": 85.2}
{"bond": "C-Cl", "radicals_formed": "ONC1N[CH]CCS1 + chlorine atom, [Cl]", "bond_dissociation_enthalpy_kcal_per_mol": 82.5}
{"bond": "O-H", "radicals_formed": "[O]NC1NC(Cl)CCS1 + hydrogen atom, [H]", "bond_dissociation_enthalpy_kcal_per_mol": 78.2}
{"bond": "N-O", "radicals_formed": "hydroxyl radical, [OH] + [NH]C1NC(Cl)CCS1", "bond_dissociation_enthalpy_kcal_per_mol": 64.1}
{"bond": "C-N", "radicals_formed": "[NH]O + ClC1CCS[CH]N1", "bond_dissociation_enthalpy_kcal_per_mol": 63.7}

C=CSC(C=C)OC(F)(F)F

{"bond": "C-F", "radicals_formed": "C=CSC(C=C)O[C](F)F + fluorine atom, [F]", "bond_dissociation_enthalpy_kcal_per_mol": 126.8}
{"bond": "C-H", "radicals_formed": "[CH]=CC(OC(F)(F)F)SC=C + hydrogen atom, [H]", "bond_dissociation_enthalpy_kcal_per_mol": 112.8}
{"bond": "C-H", "radicals_formed": "[CH]=CSC(C=C)OC(F)(F)F + hydrogen atom, [H]", "bond_dissociation_enthalpy_kcal_per_mol": 111.3}
{"bond": "C-H", "radicals_formed": "C=[C]C(OC(F)(F)F)SC=C + hydrogen atom, [H]", "bond_dissociation_enthalpy_kcal_per_mol": 109.8}
{"bond": "C-H", "radicals_formed": "C=[C]SC(C=C)OC(F)(F)F + hydrogen atom, [H]", "bond_dissociation_enthalpy_kcal_per_mol": 104.8}
{"bond": "C-O", "radicals_formed": "C=CSC([O])C=C + F[C](F)F", "bond_dissociation_enthalpy_kcal_per_mol": 98.2}
{"bond": "C-C", "radicals_formed": "C=CS[CH]OC(F)(F)F + vinyl radical, [CH]=C", "bond_dissociation_enthalpy_kcal_per_mol": 96.0}
{"bond": "C-S", "radicals_formed": "vinyl radical, [CH]=C + C=CC([S])OC(F)(F)F", "bond_dissociation_enthalpy_kcal_per_mol": 85.8}
{"bond": "C-H", "radicals_formed": "C=CS[C](C=C)OC(F)(F)F + hydrogen atom, [H]", "bond_dissociation_enthalpy_kcal_per_mol": 83.4}
{"bond": "C-O", "radicals_formed": "C=C[CH]SC=C + [O]C(F)(F)F", "bond_dissociation_enthalpy_kcal_per_mol": 78.6}
{"bond": "C-S", "radicals_formed": "C=C[S] + C=C[CH]OC(F)(F)F", "bond_dissociation_enthalpy_kcal_per_mol": 51.0}

CC(C)(C)C1CCOCC1

{"bond": "C-H", "radicals_formed": "[CH2]C(C)(C)C1CCOCC1 + hydrogen atom, [H]", "bond_dissociation_enthalpy_kcal_per_mol": 101.6}
{"bond": "C-H", "radicals_formed": "CC(C)(C)C1[CH]COCC1 + hydrogen atom, [H]", "bond_dissociation_enthalpy_kcal_per_mol": 100.0}
{"bond": "C-H", "radicals_formed": "CC(C)(C)[C]1CCOCC1 + hydrogen atom, [H]", "bond_dissociation_enthalpy_kcal_per_mol": 97.4}
{"bond": "C-H", "radicals_formed": "CC(C)(C)C1C[CH]OCC1 + hydrogen atom, [H]", "bond_dissociation_enthalpy_kcal_per_mol": 96.0}
{"bond": "C-C", "radicals_formed": "methyl radical, [CH3] + C[C](C)C1CCOCC1", "bond_dissociation_enthalpy_kcal_per_mol": 86.0}
{"bond": "C-C", "radicals_formed": "tert-butyl radical, C[C](C)C + [CH]1CCOCC1", "bond_dissociation_enthalpy_kcal_per_mol": 83.7}